# Calculated bonds broken and formed (isolated molecules, 298.15 K, bond dissociation enthalpies in kcal/mol, machine-learned potential, ±0.5 kcal/mol)

CC=CC(=O)CO + water, O -> CC=C(O)C(=O)CO + hydrogen, [H][H]; broken C-H in CC=CC(=O)CO 110.3, O-H in water, O 118.6; formed C-O in CC=C(O)C(=O)CO 112.5, H-H in hydrogen, [H][H] 104.1; ΔH 228.9 - 216.6 = 12.3 kcal/mol

CC=CC(=O)Cc1ccccc1 + chlorine, ClCl -> hydrogen chloride, Cl + CC=CC(=O)Cc1ccccc1Cl; broken H-C in CC=CC(=O)Cc1ccccc1 112.3, Cl-Cl in chlorine, ClCl 57.8; formed H-Cl in hydrogen chloride, Cl 103.0, C-Cl in CC=CC(=O)Cc1ccccc1Cl 97.2; ΔH 170.1 - 200.2 = -30.1 kcal/mol